Conformers, computed (gas phase, atoms numbered as in the SMILES, hydrogens last, ±0.004 eV):

O=C[C@@H]1CNC[C@H]1NOCO

conformer: shape | energy above the lowest (eV)
1: O1-C2-C3-C4 5°; C6-C7-N8-O9 174°; C7-N8-O9-C10 126°; N8-O9-C10-O11 -65°; O9-C10-O11-H23 73° | 0.000
2: O1-C2-C3-C4 -117°; C6-C7-N8-O9 -63°; C7-N8-O9-C10 -125°; N8-O9-C10-O11 -68°; O9-C10-O11-H23 72° | 0.029
3: O1-C2-C3-C4 57°; C6-C7-N8-O9 -178°; C7-N8-O9-C10 -143°; N8-O9-C10-O11 65°; O9-C10-O11-H23 -69° | 0.072
4: O1-C2-C3-C4 122°; C6-C7-N8-O9 72°; C7-N8-O9-C10 -131°; N8-O9-C10-O11 -67°; O9-C10-O11-H23 72° | 0.075
5: O1-C2-C3-C4 -131°; C6-C7-N8-O9 -58°; C7-N8-O9-C10 -123°; N8-O9-C10-O11 -67°; O9-C10-O11-H23 72° | 0.082

CCO[C@@H](SC1CCCCC1)[C@@H]1C[C@@H]1C(F)F

1: C1-C2-O3-C4 172°; C2-O3-C4-S5 -72°; O3-C4-S5-C6 -60°; C4-S5-C6-C7 -76°; O3-C4-C12-C13 137°; S5 on C6 equatorial | 0.000
2: C1-C2-O3-C4 -171°; C2-O3-C4-S5 167°; O3-C4-S5-C6 -54°; C4-S5-C6-C7 175°; O3-C4-C12-C13 168°; S5 on C6 equatorial | 0.043
3: C1-C2-O3-C4 -78°; C2-O3-C4-S5 90°; O3-C4-S5-C6 67°; C4-S5-C6-C7 155°; O3-C4-C12-C13 48°; S5 on C6 equatorial | 0.044
4: C1-C2-O3-C4 -179°; C2-O3-C4-S5 154°; O3-C4-S5-C6 -69°; C4-S5-C6-C7 162°; O3-C4-C12-C13 -125°; S5 on C6 equatorial | 0.081
5: C1-C2-O3-C4 175°; C2-O3-C4-S5 -68°; O3-C4-S5-C6 -167°; C4-S5-C6-C7 -168°; O3-C4-C12-C13 134°; S5 on C6 equatorial | 0.090

CCO[C@@H](SC1CCCCC1)[C@H]1C[C@@H]1C(F)F

1: C1-C2-O3-C4 -179°; C2-O3-C4-S5 75°; O3-C4-S5-C6 -154°; C4-S5-C6-C7 -166°; O3-C4-C12-C13 80°; S5 on C6 equatorial | 0.000
2: C1-C2-O3-C4 180°; C2-O3-C4-S5 71°; O3-C4-S5-C6 -124°; C4-S5-C6-C7 67°; O3-C4-C12-C13 75°; S5 on C6 equatorial | 0.021
3: C1-C2-O3-C4 -178°; C2-O3-C4-S5 153°; O3-C4-S5-C6 -58°; C4-S5-C6-C7 -69°; O3-C4-C12-C13 -156°; S5 on C6 equatorial | 0.021
4: C1-C2-O3-C4 -105°; C2-O3-C4-S5 -66°; O3-C4-S5-C6 -59°; C4-S5-C6-C7 80°; O3-C4-C12-C13 74°; S5 on C6 equatorial | 0.030
5: C1-C2-O3-C4 -74°; C2-O3-C4-S5 94°; O3-C4-S5-C6 -130°; C4-S5-C6-C7 -68°; O3-C4-C12-C13 -33°; S5 on C6 equatorial | 0.078

CCO[C@@H](SC1CCCCC1)[C@H]1C[C@H]1C(F)F

1: C1-C2-O3-C4 -172°; C2-O3-C4-S5 164°; O3-C4-S5-C6 -63°; C4-S5-C6-C7 -70°; O3-C4-C12-C13 95°; S5 on C6 equatorial | 0.000
2: C1-C2-O3-C4 -175°; C2-O3-C4-S5 71°; O3-C4-S5-C6 67°; C4-S5-C6-C7 77°; O3-C4-C12-C13 -20°; S5 on C6 equatorial | 0.000
3: C1-C2-O3-C4 -175°; C2-O3-C4-S5 112°; O3-C4-S5-C6 -61°; C4-S5-C6-C7 -71°; O3-C4-C12-C13 -33°; S5 on C6 equatorial | 0.029
4: C1-C2-O3-C4 -180°; C2-O3-C4-S5 72°; O3-C4-S5-C6 34°; C4-S5-C6-C7 -171°; O3-C4-C12-C13 94°; S5 on C6 equatorial | 0.038
5: C1-C2-O3-C4 72°; C2-O3-C4-S5 143°; O3-C4-S5-C6 -57°; C4-S5-C6-C7 -73°; O3-C4-C12-C13 -109°; S5 on C6 equatorial | 0.144

OB(O)/C=C/[C@@H]1C[C@@H]1CF

1: H11-O1-B2-O3 -179°; O1-B2-O3-H12 0°; O1-B2-C4-C5 1°; C4-C5-C6-C7 -151°; C7-C8-C9-F10 -18° | 0.000
2: H11-O1-B2-O3 180°; O1-B2-O3-H12 0°; O1-B2-C4-C5 178°; C4-C5-C6-C7 -13°; C7-C8-C9-F10 78° | 0.011
3: H11-O1-B2-O3 -180°; O1-B2-O3-H12 0°; O1-B2-C4-C5 180°; C4-C5-C6-C7 -149°; C7-C8-C9-F10 -16° | 0.013

OB(O)/C=C/[C@@H]1C[C@H]1CF

1: H11-O1-B2-O3 0°; O1-B2-O3-H12 179°; O1-B2-C4-C5 -1°; C4-C5-C6-C7 -146°; C7-C8-C9-F10 150° | 0.000
2: H11-O1-B2-O3 180°; O1-B2-O3-H12 0°; O1-B2-C4-C5 -1°; C4-C5-C6-C7 -146°; C7-C8-C9-F10 149° | 0.033
3: H11-O1-B2-O3 -180°; O1-B2-O3-H12 0°; O1-B2-C4-C5 179°; C4-C5-C6-C7 -9°; C7-C8-C9-F10 149° | 0.063